**Bonds broken and formed, computed (gas phase, 298.15 K, bond dissociation enthalpies in kJ/mol, from a machine-learned potential, ±2 kJ/mol)**

NC(Cl)C(=O)OCS + Br (hydrogen bromide) → NC(Cl)Br + O=COCS; broken C-C in NC(Cl)C(=O)OCS 365, Br-H in Br (hydrogen bromide) 365; formed C-Br in NC(Cl)Br 262, C-H in O=COCS 417; ΔH 730 - 679 = 51 kJ/mol

CCCC(=O)OO[N+](=O)[O-] + F (hydrogen fluoride) → CF (fluoromethane) + CCC(=O)OO[N+](=O)[O-]; broken C-C in CCCC(=O)OO[N+](=O)[O-] 379, F-H in F (hydrogen fluoride) 570; formed C-F in CF (fluoromethane) 461, C-H in CCC(=O)OO[N+](=O)[O-] 429; ΔH 949 - 890 = 59 kJ/mol

O=C(O)OC1CCCC1 + CCl (chloromethane) → COC1CCCC1 (methoxycyclopentane) + O=C(O)Cl; broken O-C in O=C(O)OC1CCCC1 426, C-Cl in CCl (chloromethane) 350; formed O-C in COC1CCCC1 (methoxycyclopentane) 342, C-Cl in O=C(O)Cl 352; ΔH 776 - 694 = 82 kJ/mol